## Calculated isomers (gas phase, 298.15 K)

### C14H22N4O4S (±1.4 kJ/mol)

isomer: enthalpy above the lowest of these (kJ/mol)
- CC(=O)N(C)c1cnc(N[C@@H](N(C)C)[C@]2(O)CCSO2)c(O)c1: 0.0
- CC(=O)N(C)c1cnc(N[C@@H](N(C)C)[C@@]2(O)CCSO2)c(O)c1: 15.3

### C14H16O3 (±3 kJ/mol)

- COc1ccc([C@@H]2CCC=C2OC(C)=O)cc1: 0.0
- C=C[C@@H](CC(=O)O)O/C=C\c1ccc(C)cc1: 17.0
- Cc1ccc(COCOCc2ccco2)cc1: 82.9

### C10H15BN6O4SSi (±1.4 kJ/mol)

- C[Si](C)(/C=C\[C@@H](NC(=O)c1ncsn1)c1nnon1)CB(O)O: 0.0
- C[Si](C)(/C=C/[C@@H](NC(=O)c1ncsn1)c1nnon1)CB(O)O: 13.4